**Computed heats of reaction (isolated molecules, 298.15 K, machine-learned potential, ±3 kJ/mol)**

reaction,reaction enthalpy (kJ/mol),ΔG (kJ/mol),log10 K
CC(=O)ONCS(C)=O + C → CC + CS(=O)CNOC=O,43.5,36.8,-6.5
CC(=O)ONCS(C)=O + ClCl → CC(=O)ONCS(=O)CCl + Cl,-101.3,-102.9,18.0
CC(=O)ONCS(C)=O + ClCl → CC(=O)ONC(Cl)S(C)=O + Cl,-116.3,-119.3,20.9
CC(=O)ONC[SiH3] + ClCl → O=C(CCl)ONC[SiH3] + Cl,-93.3,-89.5,15.7
CC(=O)ONC[SiH3] + ClCl → CC(=O)ONC([SiH3])Cl + Cl,-132.2,-128.4,22.5
CC(=O)ONC[SiH3] + C → CC + O=CONC[SiH3],43.3,42.7,-7.5
CCCNOC(C)=O + ClCl → CC(=O)ONCC(C)Cl + Cl,-129.7,-126.5,22.2
CCCNOC(C)=O + ClCl → CCCNOC(=O)CCl + Cl,-94.4,-90.2,15.8
CCCNOC(C)=O + C → CC + CCNOC(C)=O,10.6,6.2,-1.1
CCCNOC(C)=O + C → CC + CCCNOC=O,43.1,42.3,-7.4
COCCNOC(C)=O + ClCl → COCC(Cl)NOC(C)=O + Cl,-127.8,-129.0,22.6
COCCNOC(C)=O + ClCl → COCCNOC(=O)CCl + Cl,-90.0,-89.8,15.7
COCCNOC(C)=O + C → CCNOC(C)=O + COC,22.8,11.5,-2.0